Conformers (computed, gas phase, atoms numbered as in the SMILES, hydrogens last, ±0.4 kJ/mol)

c1cncc(CCCc2cncc3scnc23)c1:

conformer: shape, ΔE (kJ/mol)
1: C4-C5-C6-C7 -60°; C5-C6-C7-C8 -77°; C6-C7-C8-C9 55°; C7-C8-C9-C10 -116°, 0.0
2: C4-C5-C6-C7 -123°; C5-C6-C7-C8 80°; C6-C7-C8-C9 -52°; C7-C8-C9-C10 112°, 2.4
3: C4-C5-C6-C7 60°; C5-C6-C7-C8 58°; C6-C7-C8-C9 57°; C7-C8-C9-C10 -113°, 5.7
4: C4-C5-C6-C7 -120°; C5-C6-C7-C8 60°; C6-C7-C8-C9 60°; C7-C8-C9-C10 -113°, 6.0
5: C4-C5-C6-C7 -102°; C5-C6-C7-C8 179°; C6-C7-C8-C9 60°; C7-C8-C9-C10 -108°, 7.8

CC(=O)O/C=C/N(C)CC(C)(C)C:

1: C1-C2-O4-C5 179°; C2-O4-C5-C6 176°; C5-C6-N7-C8 -9°; C6-N7-C9-C10 -111°; N7-C9-C10-C11 62°, 0.0
2: C1-C2-O4-C5 -178°; C2-O4-C5-C6 -176°; C5-C6-N7-C8 -8°; C6-N7-C9-C10 -112°; N7-C9-C10-C11 62°, 0.7
3: C1-C2-O4-C5 -179°; C2-O4-C5-C6 -175°; C5-C6-N7-C8 156°; C6-N7-C9-C10 -107°; N7-C9-C10-C11 -179°, 2.8